Relaxed molecules: calculated positions (Å); atoms in no particular order

20
C5H10BrClO2S
O 2.006 -1.164 1.221
S 1.967 -0.643 -0.114
H 0.672 1.153 0.690
H -3.349 -1.023 -0.479
H -4.099 0.302 0.425
H 3.340 1.189 0.434
C 3.362 0.414 -0.327
C -1.961 0.491 0.198
C -0.722 -0.369 0.002
C 0.542 0.459 -0.138
O 1.880 -1.529 -1.233
H 4.224 -0.232 -0.178
H -0.826 -1.002 -0.881
Br 0.539 1.525 -1.757
H -1.839 1.129 1.076
H 3.360 0.832 -1.328
Cl -3.188 -1.323 1.838
C -3.222 -0.332 0.350
H -0.588 -1.023 0.866
H -2.097 1.146 -0.665

Bonds of each atom but hydrogen, with their lengths:
O1: S2 1.434
S2: O1 1.434, C7 1.763, C10 1.802, O11 1.430
C7: S2 1.763, H6 1.086, H12 1.087, H16 1.085
C8: C9 1.521, H15 1.092, C18 1.513, H20 1.092
C9: C8 1.521, C10 1.518, H13 1.091, H19 1.092
C10: S2 1.802, H3 1.088, C9 1.518, Br14 1.938
O11: S2 1.430
Br14: C10 1.938
Cl17: C18 1.788
C18: H4 1.087, H5 1.085, C8 1.513, Cl17 1.788

Double bonds: O1=S2, S2=O11

C10 [C@@H]: H3, Br14, C9 clockwise seen from S2

SMILES: CS(=O)(=O)[C@@H](Br)CCCCl

Atoms in the order of the SMILES: C7, S2, O11, O1, C10, Br14, C9, C8, C18, Cl17

18
C5H10N2O
N 1.437 -0.067 0.174
H 0.265 -2.845 1.278
N -0.591 0.878 -0.562
H -2.507 1.516 -1.015
H -2.401 -0.155 -0.445
H -0.549 2.835 -1.238
H 0.006 2.643 0.439
H 2.678 -1.770 0.081
C 1.821 -1.399 0.639
C 0.571 -2.266 0.412
H -2.259 1.184 0.709
C -2.019 0.850 -0.307
C 0.184 -0.128 -0.073
H 0.670 -2.923 -0.451
H 2.103 -1.354 1.692
O -0.467 -1.309 0.123
H 1.043 2.118 -0.894
C 0.013 2.196 -0.560

Bonds of each atom but hydrogen, with their lengths:
N1: C9 1.462, C13 1.279
N3: C12 1.451, C13 1.361, C18 1.450
C9: N1 1.462, H8 1.088, C10 1.538, H15 1.091
C10: H2 1.086, C9 1.538, H14 1.089, O16 1.441
C12: N3 1.451, H4 1.088, H5 1.084, H11 1.096
C13: N1 1.279, N3 1.361, O16 1.363
O16: C10 1.441, C13 1.363
C18: N3 1.450, H6 1.088, H7 1.094, H17 1.086

Double bond: N1=C13

SMILES: CN(C)C1=NCCO1

Atoms in the order of the SMILES: C18, N3, C12, C13, N1, C9, C10, O16

26
C12H11NO2
O 1.023 -5.644 -0.858
H 0.045 2.660 -1.129
C 0.743 -1.708 -1.941
C -1.823 4.900 1.672
C 0.836 -1.131 0.395
H 0.883 -0.386 1.176
H -2.099 2.289 1.981
C 0.915 -3.414 -0.289
C 0.723 -0.727 -0.941
C 0.830 -3.054 -1.625
C -1.228 3.956 0.932
H 0.678 -1.408 -2.978
H -1.656 5.951 1.486
H 1.145 0.940 -2.255
C 0.634 0.684 -1.334
C -0.029 1.671 -0.696
C -1.436 2.540 1.161
H 1.023 -2.797 1.753
N 1.016 -4.836 0.059
H -0.559 4.257 0.136
O 1.087 -5.126 1.244
H 0.836 -3.819 -2.386
H -2.491 4.635 2.481
C 0.929 -2.473 0.729
H -1.137 0.514 0.764
C -0.887 1.522 0.461

Bonds of each atom but hydrogen, with their lengths:
O1: N19 1.222
C3: C9 1.401, C10 1.385, H12 1.081
C4: C11 1.339, H13 1.080, H23 1.082
C5: H6 1.080, C9 1.400, C24 1.386
C8: C10 1.386, N19 1.467, C24 1.386
C9: C3 1.401, C5 1.400, C15 1.467
C10: C3 1.385, C8 1.386, H22 1.079
C11: C4 1.339, C17 1.449, H20 1.082
C15: C9 1.467, H14 1.084, C16 1.349
C16: H2 1.082, C15 1.349, C26 1.448
C17: H7 1.084, C11 1.449, C26 1.352
N19: O1 1.222, C8 1.467, O21 1.222
O21: N19 1.222
C24: C5 1.386, C8 1.386, H18 1.078
C26: C16 1.448, C17 1.352, H25 1.082

Double bonds: C4=C11, C15=C16, C17=C26, N19=O21
Aromatic bonds: C3:C9, C3:C10, C5:C9, C5:C24, C8:C10, C8:C24

C17=C26 Z: C11 and C16 on the same side
C16=C15 Z: C26 and C9 on the same side

SMILES: C=C/C=C\C=C/c1ccc([N+](=O)[O-])cc1

Atoms in the order of the SMILES: C4, C11, C17, C26, C16, C15, C9, C5, C24, C8, N19, O21, O1, C10, C3